Effects of one substituent (computed, gas phase, 298.15 K, from a machine-learned potential, ±0.4 kcal/mol)

Bond dissociation enthalpy:

substituent	molecule	product	bond dissociation enthalpy (kcal/mol)
dimethylamino	CC(O)CN(C)C	C[C](O)CN(C)C + [H]	92.4
cyclopropyl	CC(O)CC1CC1	C[C](O)CC1CC1 + [H]	93.6
hydroxy	CC(O)CO	C[C](O)CO + [H]	93.4
formyl	CC(O)CC=O	C[C](O)CC=O + [H]	93.8
mercapto	CC(O)CS	C[C](O)CS + [H]	93.4
tert-butyl	CC(O)CC(C)(C)C	C[C](O)CC(C)(C)C + [H]	92.9
ethyl	CCCC(C)O	CCC[C](C)O + [H]	94.2
phenyl	CC(O)Cc1ccccc1	C[C](O)Cc1ccccc1 + [H]	94.3
carboxy	CC(O)CC(=O)O	C[C](O)CC(=O)O + [H]	93.9
nitro	CC(O)C[N+](=O)[O-]	C[C](O)C[N+](=O)[O-] + [H]	93.6
aminomethyl	CC(O)CCN	C[C](O)CCN + [H]	92.2
methyl	CCC(C)O	CC[C](C)O + [H]	94.3
amino	CC(O)CN	C[C](O)CN + [H]	92.8
chloro	CC(O)CCl	C[C](O)CCl + [H]	93.3
acetamido	CC(=O)NCC(C)O	C[C](O)CNC(C)=O + [H]	92.3
trifluoromethyl	CC(O)CC(F)(F)F	C[C](O)CC(F)(F)F + [H]	94.5
methoxy	COCC(C)O	COC[C](C)O + [H]	94.1
methylthio	CSCC(C)O	CSC[C](C)O + [H]	92.7
isopropyl	CC(C)CC(C)O	C[C](O)CC(C)C + [H]	93.7
fluoro	CC(O)CF	C[C](O)CF + [H]	94.5
carbamoyl	CC(O)CC(N)=O	C[C](O)CC(N)=O + [H]	93.1
vinyl	C=CCC(C)O	C=CC[C](C)O + [H]	93.9
cyano	CC(O)CC#N	C[C](O)CC#N + [H]	95.3
methylsulfonyl	CC(O)CS(C)(=O)=O	C[C](O)CS(C)(=O)=O + [H]	91.6
acetyl	CC(=O)CC(C)O	C[C](O)CC(C)=O + [H]	93.5
hydroxymethyl	CC(O)CCO	C[C](O)CCO + [H]	92.8
ethynyl	C#CCC(C)O	C#CC[C](C)O + [H]	94.7
methoxycarbonyl	COC(=O)CC(C)O	COC(=O)C[C](C)O + [H]	93.7
benzyl	CC(O)CCc1ccccc1	C[C](O)CCc1ccccc1 + [H]	94.0
bromo	CC(O)CBr	C[C](O)CBr + [H]	89.6
H	2-propanol, CC(C)O	C[C](C)O + [H]	94.0
acetoxy	CC(=O)OCC(C)O	C[C](O)COC(C)=O + [H]	91.1

substituent,molecule,product,bond dissociation enthalpy (kcal/mol)
chloro,CC(C)CSCCl,[CH2]C(C)C + [S]CCl,75.9
4-chlorophenyl,CC(C)CSCc1ccc(Cl)cc1,[CH2]C(C)C + [S]Cc1ccc(Cl)cc1,76.3
isopropenyl,C=C(C)CSCC(C)C,C=C(C)C[S] + [CH2]C(C)C,75.6
cyclopropyl,CC(C)CSCC1CC1,[CH2]C(C)C + [S]CC1CC1,74.3
cyano,CC(C)CSCC#N,[CH2]C(C)C + N#CC[S],77.1
methylthio,CSCSCC(C)C,CSC[S] + [CH2]C(C)C,74.9
trifluoromethyl,CC(C)CSCC(F)(F)F,[CH2]C(C)C + FC(F)(F)C[S],74.9
benzyl,CC(C)CSCCc1ccccc1,[CH2]C(C)C + [S]CCc1ccccc1,74.6
carboxy,CC(C)CSCC(=O)O,[CH2]C(C)C + O=C(O)C[S],76.0
nitro,CC(C)CSC[N+](=O)[O-],[CH2]C(C)C + O=[N+]([O-])C[S],76.7
methoxy,COCSCC(C)C,COC[S] + [CH2]C(C)C,74.7
tert-butyl,CC(C)CSCC(C)(C)C,[CH2]C(C)C + CC(C)(C)C[S],72.9
formyl,CC(C)CSCC=O,[CH2]C(C)C + O=CC[S],75.8
ethynyl,C#CCSCC(C)C,C#CC[S] + [CH2]C(C)C,75.9
methyl,CCSCC(C)C,CC[S] + [CH2]C(C)C,73.6
acetoxy,CC(=O)OCSCC(C)C,CC(=O)OC[S] + [CH2]C(C)C,73.5
aminomethyl,CC(C)CSCCN,[CH2]C(C)C + NCC[S],73.7
vinyl,C=CCSCC(C)C,C=CC[S] + [CH2]C(C)C,75.6
carbamoyl,CC(C)CSCC(N)=O,[CH2]C(C)C + NC(=O)C[S],75.2
mercapto,CC(C)CSCS,[CH2]C(C)C + [S]CS,74.9
acetamido,CC(=O)NCSCC(C)C,CC(=O)NC[S] + [CH2]C(C)C,76.7
4-methylphenyl,Cc1ccc(CSCC(C)C)cc1,Cc1ccc(C[S])cc1 + [CH2]C(C)C,76.0
methylsulfonyl,CC(C)CSCS(C)(=O)=O,[CH2]C(C)C + CS(=O)(=O)C[S],76.7
H,CSCC(C)C,C[S] + [CH2]C(C)C,73.1
acetyl,CC(=O)CSCC(C)C,CC(=O)C[S] + [CH2]C(C)C,76.1
hydroxymethyl,CC(C)CSCCO,[CH2]C(C)C + OCC[S],73.9
dimethylamino,CC(C)CSCN(C)C,[CH2]C(C)C + CN(C)C[S],73.0
methoxycarbonyl,COC(=O)CSCC(C)C,COC(=O)C[S] + [CH2]C(C)C,76.0
isopropyl,CC(C)CSCC(C)C,[CH2]C(C)C + CC(C)C[S],73.6
bromo,CC(C)CSCBr,[CH2]C(C)C + [S]CBr,76.3
amino,CC(C)CSCN,[CH2]C(C)C + NC[S],74.0
fluoro,CC(C)CSCF,[CH2]C(C)C + FC[S],74.7
ethyl,CCCSCC(C)C,CCC[S] + [CH2]C(C)C,73.5
hydroxy,CC(C)CSCO,[CH2]C(C)C + OC[S],74.9
phenyl,CC(C)CSCc1ccccc1,[CH2]C(C)C + [S]Cc1ccccc1,76.1

Proton affinity:

substituent,molecule,product,proton affinity (kcal/mol)
chloro,COC(=O)CN(C)C(=O)CCl,COC(=O)CN(C)C(=[OH+])CCl,215.0
isopropyl,COC(=O)CN(C)C(=O)CC(C)C,COC(=O)CN(C)C(=[OH+])CC(C)C,221.5
benzyl,COC(=O)CN(C)C(=O)CCc1ccccc1,COC(=O)CN(C)C(=[OH+])CCc1ccccc1,225.1
methyl,CCC(=O)N(C)CC(=O)OC,CCC(=[OH+])N(C)CC(=O)OC,219.5
bromo,COC(=O)CN(C)C(=O)CBr,COC(=O)CN(C)C(=[OH+])CBr,215.6
acetyl,COC(=O)CN(C)C(=O)CC(C)=O,COC(=O)CN(C)C(=[OH+])CC(C)=O,223.8
H,COC(=O)CN(C)C(C)=O,COC(=O)CN(C)C(C)=[OH+],219.9
tert-butyl,COC(=O)CN(C)C(=O)CC(C)(C)C,COC(=O)CN(C)C(=[OH+])CC(C)(C)C,222.9
ethynyl,C#CCC(=O)N(C)CC(=O)OC,C#CCC(=[OH+])N(C)CC(=O)OC,219.3
ethyl,CCCC(=O)N(C)CC(=O)OC,CCCC(=[OH+])N(C)CC(=O)OC,221.7
methylsulfonyl,COC(=O)CN(C)C(=O)CS(C)(=O)=O,COC(=O)CN(C)C(=[OH+])CS(C)(=O)=O,213.7
methoxy,COCC(=O)N(C)CC(=O)OC,COCC(=[OH+])N(C)CC(=O)OC,223.2
amino,COC(=O)CN(C)C(=O)CN,COC(=O)CN(C)C(=[OH+])CN,227.4
dimethylamino,COC(=O)CN(C)C(=O)CN(C)C,COC(=O)CN(C)C(=[OH+])CN(C)C,229.6
aminomethyl,COC(=O)CN(C)C(=O)CCN,COC(=O)CN(C)C(=[OH+])CCN,233.4
mercapto,COC(=O)CN(C)C(=O)CS,COC(=O)CN(C)C(=[OH+])CS,219.6
carboxy,COC(=O)CN(C)C(=O)CC(=O)O,COC(=O)CN(C)C(=[OH+])CC(=O)O,220.9
acetamido,COC(=O)CN(C)C(=O)CNC(C)=O,COC(=O)CN(C)C(=[OH+])CNC(C)=O,225.4
fluoro,COC(=O)CN(C)C(=O)CF,COC(=O)CN(C)C(=[OH+])CF,214.8
chloromethyl,COC(=O)CN(C)C(=O)CCCl,COC(=O)CN(C)C(=[OH+])CCCl,217.7
methoxycarbonyl,COC(=O)CC(=O)N(C)CC(=O)OC,COC(=O)CC(=[OH+])N(C)CC(=O)OC,226.7
acetoxy,COC(=O)CN(C)C(=O)COC(C)=O,COC(=O)CN(C)C(=[OH+])COC(C)=O,218.4
cyano,COC(=O)CN(C)C(=O)CC#N,COC(=O)CN(C)C(=[OH+])CC#N,208.2
hydroxymethyl,COC(=O)CN(C)C(=O)CCO,COC(=O)CN(C)C(=[OH+])CCO,224.4
formyl,COC(=O)CN(C)C(=O)CC=O,COC(=O)CN(C)C(=[OH+])CC=O,220.9
cyclopropyl,COC(=O)CN(C)C(=O)CC1CC1,COC(=O)CN(C)C(=[OH+])CC1CC1,224.5
trifluoromethyl,COC(=O)CN(C)C(=O)CC(F)(F)F,COC(=O)CN(C)C(=[OH+])CC(F)(F)F,213.5
nitro,COC(=O)CN(C)C(=O)C[N+](=O)[O-],COC(=O)CN(C)C(=[OH+])C[N+](=O)[O-],211.9
methylthio,COC(=O)CN(C)C(=O)CSC,COC(=O)CN(C)C(=[OH+])CSC,222.2
propargyl,C#CCCC(=O)N(C)CC(=O)OC,C#CCCC(=[OH+])N(C)CC(=O)OC,222.4
phenyl,COC(=O)CN(C)C(=O)Cc1ccccc1,COC(=O)CN(C)C(=[OH+])Cc1ccccc1,224.0
vinyl,C=CCC(=O)N(C)CC(=O)OC,C=CCC(=[OH+])N(C)CC(=O)OC,221.5
hydroxy,COC(=O)CN(C)C(=O)CO,COC(=O)CN(C)C(=[OH+])CO,217.7
carbamoyl,COC(=O)CN(C)C(=O)CC(N)=O,COC(=O)CN(C)C(=[OH+])CC(N)=O,225.5